# Molecules in contact (computed, isolated molecules, best geometry found, against the relaxed molecules far apart, from a machine-learned potential, ±0.4 kJ/mol)

| pair | binding energy (kJ/mol) | closest contact |
| --- | --- | --- |
| N#CCCN=O with OC=O | 33 | N···H 1.98 Å |
| NC[C@@H]1C=CC1 with Oc1ccccc1 (phenol) | 45 | N···H 1.84 Å |
| COC=O (methyl formate) with OCCO (ethylene glycol) | 26 | O···H 1.91 Å |
| CC1OCCO1 with C=O (formaldehyde) | 18 | H···H 2.64 Å |
| Brc1cnc[nH]1 with C1CO1 (ethylene oxide) | 37 | H···O 1.85 Å |
| S=C=NCBr with CNC(C)=O (N-methylacetamide) | 37 | H···O 2.15 Å |
| O=C1CC[C@@H]1[SiH3] with CCl (chloromethane) | 21 | O···H 2.32 Å |
| CC(=O)[C@@H](F)Cl with O=c1cc[nH]c(=O)[nH]1 (uracil) | 44 | O···H 1.90 Å |

15
N#CCCN=O and OC=O, binding energy 33 kJ/mol
N -0.904 0.948 -1.964
C -0.303 0.060 -1.532
C 0.444 -1.043 -0.940
C -0.301 -1.631 0.251
N 0.439 -2.846 0.693
O 0.410 -3.007 1.886
H 1.410 -0.652 -0.622
H 0.611 -1.808 -1.697
H -1.285 -1.992 -0.054
H -0.397 -0.927 1.074
O -0.551 3.127 -0.014
C 0.182 2.572 0.942
O 0.582 1.436 0.956
H -0.718 2.468 -0.714
H 0.382 3.296 1.737

18
COC=O and OCCO, binding energy 26 kJ/mol
C 0.520 -0.025 2.333
O -0.141 -1.273 2.069
C 0.318 -1.934 1.017
O 1.245 -1.602 0.324
H 1.590 -0.183 2.437
H 0.329 0.668 1.518
H 0.095 0.336 3.261
H -0.257 -2.850 0.871
O -1.378 0.001 -0.447
C -1.080 0.969 -1.450
C 0.311 0.697 -1.966
O 1.303 0.935 -0.991
H -2.220 0.224 -0.048
H -1.117 1.978 -1.032
H -1.792 0.899 -2.278
H 0.506 1.367 -2.804
H 0.362 -0.331 -2.332
H 1.406 0.124 -0.481